Reaction enthalpies from bond strengths, computed (gas phase, 298.15 K, bond dissociation enthalpies in kJ/mol, ±1.9 kJ/mol)

N#CCN=CCS + methane, C → CC=NCC#N + methanethiol, CS
Broken: C-C in N#CCN=CCS 358, C-H in methane, C 438
Formed: C-C in CC=NCC#N 389, C-H in methanethiol, CS 397
ΔH = 796 - 786 = 10 kJ/mol